**Computed isomers (gas phase, 298.15 K)**

**C2H4N6O3S (±0.01 eV)**

isomer: enthalpy above the lowest of these (eV)
O=S(=O)(N/C=N/O)c1nn[nH]n1: 0.147
O=S(=O)(N/C=N\O)c1nn[nH]n1: 0.000

**C16H26N4O2S (±0.014 eV)**

N[C@@H]1CCS[C@@H]([C@H](NC2CCCCC2)C(=O)Oc2cn[nH]c2)C1: 0.296
N[C@@H]1CCS[C@H]([C@@H](NC2CCCCC2)C(=O)Oc2cn[nH]c2)C1: 0.194
N[C@@H]1CCS[C@H]([C@H](NC2CCCCC2)C(=O)Oc2cn[nH]c2)C1: 0.089
N[C@@H]1CCS[C@@H]([C@@H](NC2CCCCC2)C(=O)Oc2cn[nH]c2)C1: 0.000

**C13H14O2S (±0.011 eV)**

C=C[C@@H](S/C=C\C=O)c1ccc(OC)cc1: 0.078
C=C[C@@H](S/C=C/C=O)c1ccc(OC)cc1: 0.000

**C7H12FN (±0.008 eV)**

C=C[C@@H]1CCC[C@H](F)N1: 0.089
C=C[C@@H]1CCC[C@@H](F)N1: 0.000

**C9H9F2N (±0.01 eV)**

C/C(=C\c1ccncc1)C(F)F: 0.006
C/C(=C/c1ccncc1)C(F)F: 0.000

**C10H19N3 (±0.01 eV)**

C1C[C@@H]2CNCN[C@H]3CC[C@]23CN1: 0.761
C1C[C@@H]2CNCN[C@@H]3CC[C@@]23CN1: 0.216
C1C[C@@H]2CNCN[C@@H]3CC[C@]23CN1: 0.061
C1C[C@@H]2CNCN[C@H]3CC[C@@]23CN1: 0.000

**C9H16N4O3S (±0.012 eV)**

NS(=O)(=O)[C@@H]1CC[C@H](NCc2cocn2)NC1: 0.056
NS(=O)(=O)[C@@H]1CC[C@@H](NCc2cocn2)NC1: 0.000

**C7H9BO4 (±0.02 eV)**

CC#C[C@@H](O)/C=C/C(=O)B(O)O: 1.644
C#CCC(=O)O[C@@H](C=C)B(O)O: 1.253
C=C/C=C(\B(O)O)C(=O)[C@@H]1CO1: 1.249
C#CC/C(O)=C/C(=O)CB(O)O: 0.546
OB(O)[C@@H]1CCOc2ccoc21: 0.000